Proton affinities (calculated, isolated molecules, 298.15 K, from a machine-learned potential, ±2 kJ/mol)

O=C(Cl)CC(=O)C(F)(F)F:

| ion formed | atom | proton affinity (kJ/mol) |
| --- | --- | --- |
| O=C(CC(=[OH+])Cl)C(F)(F)F | O | 748 |

O=C(Cl)CC(=O)C1CC1:

| ion formed | atom | proton affinity (kJ/mol) |
| --- | --- | --- |
| O=C(Cl)CC(=[OH+])C1CC1 | O | 853 |

O=C(Cl)CC(=O)c1cccs1:

| ion formed | atom | proton affinity (kJ/mol) |
| --- | --- | --- |
| O=C(Cl)CC(=[OH+])c1cccs1 | O | 866 |